# Reaction enthalpies from bond strengths, computed (isolated molecules, 298.15 K, bond dissociation enthalpies in kcal/mol, from a machine-learned potential, ±0.4 kcal/mol)

CCCOO + C (methane) -> CO (methanol) + CCCO (1-propanol): ΔH -47.7 kcal/mol
  broken: O-O in CCCOO 44.0, C-H in C (methane) 104.7
  formed: O-C in CO (methanol) 91.8, O-H in CCCO (1-propanol) 104.6

COCCOO + C (methane) -> COO (methyl hydroperoxide) + CCOC: ΔH 5.4 kcal/mol
  broken: O-C in COCCOO 71.2, C-H in C (methane) 104.7
  formed: O-C in COO (methyl hydroperoxide) 68.0, C-H in CCOC 102.5